Computed proton affinities (isolated molecules, 298.15 K, machine-learned potential, ±0.5 kcal/mol)

**COCc1ccccc1**

ion formed: atom; proton affinity (kcal/mol)
- C[OH+]Cc1ccccc1: O; 198.0

**CP(C)c1ccccc1**

- C[PH+](C)c1ccccc1: P; 230.7